Isomers, calculated (gas phase, 298.15 K)

C15H13ClO (±1.1 kJ/mol)

| isomer | enthalpy above the lowest of these (kJ/mol) |
| --- | --- |
| O[C@H](/C=C/c1ccc(Cl)cc1)c1ccccc1 | 0 |
| O[C@H](/C=C\c1ccc(Cl)cc1)c1ccccc1 | 8 |

C19H21N5 (±4 kJ/mol)

| isomer | enthalpy above the lowest of these (kJ/mol) |
| --- | --- |
| C[C@H](c1ncnc2ccccc12)[C@H]1C[C@@H](Cc2cnccn2)CN1 | 0 |
| c1cc2c(c(CNc3ccc4nncnc4c3)c1)CCNCCC2 | 105 |
| CCc1cncc2cc3c(cc12)C[C@H]([C@H](NC)c1ccnnn1)C3 | 154 |
| C(=N\c1ccccc1/N=N/c1cccnc1)/[C@]12CCC[C@H]1CNC2 | 180 |

C7H7FN4 (±2 kJ/mol)

| isomer | enthalpy above the lowest of these (kJ/mol) |
| --- | --- |
| N#Cc1ccnc(F)c1CNN | 0 |
| C#Cc1nnnc(N(C)C)c1F | 266 |

C10H16N2O2 (±1 kJ/mol)

| isomer | enthalpy above the lowest of these (kJ/mol) |
| --- | --- |
| CN(C)[C@H]1C(=O)NC(=O)[C@@H]1C1CCC1 | 0 |
| CN(C)[C@H]1C(=O)NC(=O)[C@H]1C1CCC1 | 6 |